**Calculated acidities (isolated molecules, 298.15 K, machine-learned potential, ±0.5 kcal/mol)**

OCc1cccc(C2CC2)n1:

ion formed: atom, deprotonation enthalpy (kcal/mol)
[O-]Cc1cccc(C2CC2)n1: O, 372.7

OCc1cccc(Cc2ccccc2)n1:

[O-]Cc1cccc(Cc2ccccc2)n1: O, 368.7

Oc1cccc(-c2ccccc2)n1:

[O-]c1cccc(-c2ccccc2)n1: O, 344.6

Oc1cccc(Br)n1:

[O-]c1cccc(Br)n1: O, 337.8

Oc1cccc(C(F)(F)F)n1:

[O-]c1cccc(C(F)(F)F)n1: O, 336.9

Oc1cccc(Cc2ccccc2)n1:

[O-]c1cccc(Cc2ccccc2)n1: O, 345.0